Computed geometry (gas phase, Å, at the energy minimum)

N#CC[C@@H](F)C1CC1, C6H8FN:

16
N#CC[C@@H](F)C1CC1
H 1.898 0.632 1.302
H -0.320 1.602 0.450
H -0.158 -1.460 0.449
C -0.576 0.602 0.127
H -0.765 1.259 -1.982
H -2.660 1.207 -0.313
C 2.213 -0.473 -0.445
C 1.636 -0.343 0.891
C -0.860 0.400 -1.337
C 0.118 -0.489 0.866
F -0.285 -0.488 2.199
H 2.063 -1.108 1.537
H -0.546 -0.533 -1.780
H -2.427 -0.587 -0.114
N 2.652 -0.591 -1.507
C -1.982 0.370 -0.344

Rotational constants (GHz): 2.697, 1.697, 1.107

N#CC[C@@H](F)CC(N)=O, C5H7FN2O:

16
N#CC[C@@H](F)CC(N)=O
H -0.858 0.794 -0.806
H -2.385 -1.042 -1.289
H -1.947 -2.629 -0.756
H 2.543 0.988 0.718
F 0.347 2.230 1.011
O -0.194 -1.850 0.831
H 0.448 0.448 1.929
C -0.831 0.376 0.202
N -1.869 -1.633 -0.667
C 1.708 0.847 -1.195
H 1.867 -0.596 0.309
C -0.914 -1.136 0.156
C 0.416 0.846 0.917
N 1.653 1.122 -2.316
C 1.719 0.479 0.220
H -1.702 0.756 0.737

Rotational constants (GHz): 2.161, 1.156, 0.967

N#CC[C@@H](F)CCCl, C5H7ClFN:

15
N#CC[C@@H](F)CCCl
H 0.555 2.013 -1.349
C 0.718 0.077 -0.404
Cl 0.181 0.449 -3.056
C -1.019 -0.977 1.121
H -2.061 -0.886 1.424
H 2.023 1.113 -1.773
N 0.535 -0.593 3.193
F -1.134 1.273 0.426
C -0.164 -0.763 2.288
H 1.062 -0.923 -0.671
H -1.362 -0.246 -0.855
H -0.863 -1.992 0.755
H 1.302 0.415 0.455
C 0.963 1.029 -1.555
C -0.736 0.011 -0.000

Rotational constants (GHz): 3.920, 0.761, 0.735